## Computed enthalpies of isomers of C6H10O4S (isolated molecules, 298.15 K, machine-learned potential, ±0.5 kcal/mol)

isomer	enthalpy above the lowest of these (kcal/mol)
O=C(O)CCC(=S)OCCO	0.0
O=C(O)CCOC(=S)CCO	1.9
CC(=O)OCOC(=S)CCO	8.7
COCOC(=S)COC(C)=O	19.4
C=CS(=O)(=O)CCOC(C)=O	20.9
C#CC[C@@H](O)COS(C)(=O)=O	49.4